Electron affinities of radicals (computed, gas phase, 298.15 K, machine-learned potential, ±0.5 kcal/mol)

radical	anion	electron affinity (kcal/mol)
NCOC(=O)[CH]CO	NCOC(=O)[CH-]CO	46.1
NCOC(=O)CC[O]	NCOC(=O)CC[O-]	56.2
NCOC(=O)[CH]C=O	NCOC(=O)[CH-]C=O	69.7